# Bond strengths, calculated (gas phase, 298.15 K, some bonds left out, from a machine-learned potential, ±0.02 eV)

## CP(C)Sc1onnc1F

bond	radicals formed	bond dissociation enthalpy (eV)
C-F	CP(C)Sc1[c]nno1 + fluorine atom, [F]	5.602
C-H	[CH2]P(C)Sc1onnc1F + hydrogen atom, [H]	4.251
C-P	methyl radical, [CH3] + C[P]Sc1onnc1F	3.164
P-S	C[P]C + Fc1nnoc1[S]	2.685

## CC(=O)Oc1cccc(S(=O)(=O)NC[N+](=O)[O-])c1

bond	radicals formed	bond dissociation enthalpy (eV)
C-H	CC(=O)Oc1cc[c]c(S(=O)(=O)NC[N+](=O)[O-])c1 + hydrogen atom, [H]	5.001
C-H	CC(=O)Oc1[c]ccc(S(=O)(=O)NC[N+](=O)[O-])c1 + hydrogen atom, [H]	4.944
C-H	CC(=O)Oc1[c]c(S(=O)(=O)NC[N+](=O)[O-])ccc1 + hydrogen atom, [H]	4.936
C-H	CC(=O)Oc1c[c]cc(S(=O)(=O)NC[N+](=O)[O-])c1 + hydrogen atom, [H]	4.934
N-H	CC(=O)Oc1cccc(S(=O)(=O)[N]C[N+](=O)[O-])c1 + hydrogen atom, [H]	4.653
C-O	CC([O])=O + O=[N+]([O-])CNS(=O)(=O)c1c[c]ccc1	4.352
C-H	[CH2]C(=O)Oc1cccc(S(=O)(=O)NC[N+](=O)[O-])c1 + hydrogen atom, [H]	4.278
C-C	methyl radical, [CH3] + O=[C]Oc1cccc(S(=O)(=O)NC[N+](=O)[O-])c1	4.089
C-N	CC(=O)Oc1cccc(S([NH])(=O)=O)c1 + [CH2][N+](=O)[O-]	3.938
C-H	CC(=O)Oc1cccc(S(=O)(=O)N[CH][N+](=O)[O-])c1 + hydrogen atom, [H]	3.914
C-S	CC(=O)Oc1c[c]ccc1 + O=[N+]([O-])CN[S](=O)=O	3.770
C-O	acetyl radical, C[C]=O + [O]c1cccc(S(=O)(=O)NC[N+](=O)[O-])c1	3.405
N-S	CC(=O)Oc1cccc([S](=O)=O)c1 + [NH]C[N+](=O)[O-]	3.200
C-N	[CH2]NS(=O)(=O)c1cccc(OC(C)=O)c1 + O=[N+][O-]	2.464

## C=CC([SiH3])N=C=O

bond	radicals formed	bond dissociation enthalpy (eV)
C-H	[CH]=CC([SiH3])N=C=O + hydrogen atom, [H]	4.859
C-H	C=[C]C([SiH3])N=C=O + hydrogen atom, [H]	4.719
Si-H	C=CC([SiH2])N=C=O + hydrogen atom, [H]	4.015
C-C	vinyl radical, [CH]=C + O=C=N[CH][SiH3]	3.938
C-H	C=C[C]([SiH3])N=C=O + hydrogen atom, [H]	3.340
C-N	C=C[CH][SiH3] + [N]=C=O	3.177
C-Si	C=C[CH]N=C=O + [SiH3]	2.766